## Calculated vibrations of NC[C@H](CCO)[N+](=O)[O-], C4H10N2O3 (isolated molecules, harmonic)

Vibrational wavenumbers, cm⁻¹: 25, 67, 105, 184, 204, 248, 274, 309, 336, 396, 481, 523, 728, 752, 759, 842, 875, 910, 942, 978, 1033, 1064, 1095, 1121, 1151, 1187, 1254, 1294, 1301, 1346, 1368, 1391, 1410, 1412, 1442, 1480, 1506, 1512, 1518, 1609, 1662, 2991, 3029, 3039, 3089, 3098, 3107, 3123, 3508, 3585, 3592
Zero-point energy: 420 kJ/mol
Entropy at 298.15 K (vibrations below 60 cm^-1 counted as 60): 404.3 J/(mol K)
Rotational constants (GHz): 2.534, 1.056, 0.881